Reaction enthalpies from bond strengths, calculated (isolated molecules, 298.15 K, bond dissociation enthalpies in kJ/mol, ±2 kJ/mol):

CC(N=[N+]=[N-])c1ccncc1 + ClCl (chlorine) -> CC(N=[N+]=[N-])c1ccncc1Cl + Cl (hydrogen chloride)
Broken: C-H in CC(N=[N+]=[N-])c1ccncc1 474, Cl-Cl in ClCl (chlorine) 242
Formed: C-Cl in CC(N=[N+]=[N-])c1ccncc1Cl 405, H-Cl in Cl (hydrogen chloride) 431
ΔH = 716 - 836 = -120 kJ/mol

CC(=O)Oc1cnc(-c2ccccc2)nc1 + C (methane) -> CC(=O)Oc1cnc(C)nc1 + c1ccccc1 (benzene)
Broken: C-C in CC(=O)Oc1cnc(-c2ccccc2)nc1 495, C-H in C (methane) 438
Formed: C-C in CC(=O)Oc1cnc(C)nc1 433, C-H in c1ccccc1 (benzene) 471
ΔH = 933 - 904 = 29 kJ/mol

Cc1cnc(C(F)(F)F)nc1 + F (hydrogen fluoride) -> CF (fluoromethane) + FC(F)(F)c1ncccn1
Broken: C-C in Cc1cnc(C(F)(F)F)nc1 446, F-H in F (hydrogen fluoride) 570
Formed: C-F in CF (fluoromethane) 461, C-H in FC(F)(F)c1ncccn1 481
ΔH = 1016 - 942 = 74 kJ/mol